**Computed isomers (gas phase, 298.15 K, ±1 kJ/mol)**

C8H10

isomer,relative enthalpy (kJ/mol)
C#CC/C=C/C=C/C,0
C#CC/C=C/C=C\C,4
C#CC/C=C\C=C\C,8
C#CC/C=C\C=C/C,13

C17H13N3O2

isomer,relative enthalpy (kJ/mol)
Cc1cc(/N=C\c2cccc(C(=O)O)c2)cc2ncncc12,19
Cc1cc(/N=C/c2cccc(C(=O)O)c2)cc2ncncc12,0